A relaxed molecule, computed positions (Å). Atoms in no particular order

atom  x (Å)  y (Å)  z (Å)
H1    1.21   -1.97  -0.30
H2    -1.63  1.85   -1.20
N3    0.04   0.26   -2.03
H4    1.74   -1.56  1.33
H5    2.09   0.29   -0.26
C6    -1.57  1.49   0.97
H7    -1.04  -1.61  0.43
N8    -0.33  -1.62  1.16
H9    -0.35  -2.55  1.56
O10   -0.65  2.51   0.57
H11   0.96   -0.71  -3.32
O12   1.09   -0.60  -2.38
H13   1.04   0.75   1.08
C14   1.11   0.13   0.19
H15   -1.18  0.77   1.69
C16   0.99   -1.35  0.58
C17   0.08   0.58   -0.79
C18   -1.01  1.50   -0.38
H19   -2.58  1.83   1.12

Bonds of each atom but hydrogen, with their lengths:
N3: O12 1.40, C17 1.28
C6: O10 1.43, H15 1.09, C18 1.46, H19 1.08
N8: H7 1.02, H9 1.01, C16 1.47
O10: C6 1.43, C18 1.43
O12: N3 1.40, H11 0.96
C14: H5 1.09, H13 1.09, C16 1.54, C17 1.49
C16: H1 1.10, H4 1.08, N8 1.47, C14 1.54
C17: N3 1.28, C14 1.49, C18 1.48
C18: H2 1.09, C6 1.46, O10 1.43, C17 1.48

Double bond: N3=C17

SMILES: NCC/C(=N\O)[C@H]1CO1

Atoms in the order of the SMILES: N8, C16, C14, C17, N3, O12, C18, C6, O10